Tautomers (calculated, isolated molecules, 298.15 K, ±2 kJ/mol)

tautomer A: tautomer B | ΔH (A to B) (kJ/mol) | ΔG (A to B) (kJ/mol) | B at equilibrium (%)
- COC=NOC(=O)CCC(=O)O: COC=NOC(O)=CC=C(O)O | 179 | 181 | <1
- COC=NOC(=O)CCC(=O)O: COC=NOC(O)=CCC(=O)O | 98 | 97 | <1
- COC=NOC(=O)CCC(=O)O: COC=NOC(=O)CC=C(O)O | 92 | 95 | <1